Calculated conformers of CC(=O)OCOC(=N)CS (isolated molecules, atoms numbered as in the SMILES, hydrogens last, machine-learned potential, ±0.4 kJ/mol)

conformer: shape | ΔE (kJ/mol)
- 1: C1-C2-O4-C5 178°; C2-O4-C5-O6 -81°; O4-C5-O6-C7 -82°; C5-O6-C7-N8 -2°; O6-C7-C9-S10 -177° | 0.0
- 2: C1-C2-O4-C5 -179°; C2-O4-C5-O6 80°; O4-C5-O6-C7 -178°; C5-O6-C7-N8 -3°; O6-C7-C9-S10 -176° | 0.4
- 3: C1-C2-O4-C5 178°; C2-O4-C5-O6 -81°; O4-C5-O6-C7 178°; C5-O6-C7-N8 4°; O6-C7-C9-S10 -175° | 0.6
- 4: C1-C2-O4-C5 -179°; C2-O4-C5-O6 180°; O4-C5-O6-C7 180°; C5-O6-C7-N8 0°; O6-C7-C9-S10 174° | 7.9